# Computed reaction thermochemistry (gas phase, 298.15 K, ±0.6 kcal/mol)

reaction: type; heat of reaction (kcal/mol)
- CC(C)N1CCNCC1 + ClCl (chlorine) = CC(C)N1CCNC(Cl)C1 + Cl (hydrogen chloride): chlorination of a saturated carbon; -32.5
- CC(C)N1CCNCC1 + C (methane) = CC (ethane) + CCN1CCNCC1: exchange of groups with methane; 3.4
- CC(C)N1CCNCC1 + ClCl (chlorine) = CC(CCl)N1CCNCC1 + Cl (hydrogen chloride): chlorination of a saturated carbon; -28.0